# Bonds broken and formed, computed (gas phase, 298.15 K, bond dissociation enthalpies in kcal/mol, ±0.5 kcal/mol)

C=C=CCC(C)(C)C + F -> C=C=CF + CC(C)(C)C; broken C-C in C=C=CCC(C)(C)C 80.1, F-H in F 136.3; formed C-F in C=C=CF 97.4, C-H in CC(C)(C)C 102.5; ΔH 216.4 - 199.9 = 16.5 kcal/mol

C=C=CCC(N)=O + S -> C=C=CCS + NC=O; broken C-C in C=C=CCC(N)=O 73.7, S-H in S 90.9; formed C-S in C=C=CCS 62.0, C-H in NC=O 93.8; ΔH 164.6 - 155.8 = 8.8 kcal/mol